Computed positions (Å), displacements from the relaxed shape (Å), forces (meV/Å, ±9) and work on the way back, half of force times distance (meV), distorted molecules. Atoms in the order of the SMILES, hydrogens last

## [SiH3][C@@H](Br)Cc1cccs1

atom x y z dx dy dz Fx Fy Fz work
Si1 1.819 -0.810 -1.025 -0.085 0.062 -0.118 4793 -643 4943 515
C2 1.776 0.655 0.186 -0.001 -0.030 0.034 -1055 1057 -3221 70
Br3 3.160 1.965 -0.382 -0.077 0.088 0.013 86 -332 71 17
C4 0.444 1.433 -0.058 -0.009 -0.009 -0.085 1041 1638 2475 117
C5 -0.742 0.653 0.369 -0.038 0.099 0.004 896 -445 935 37
C6 -1.583 0.071 -0.491 0.051 0.042 -0.002 -1817 -960 -1972 65
C7 -2.506 -0.812 0.039 0.046 0.034 -0.115 445 -234 5842 330
C8 -2.284 -0.908 1.590 0.013 0.067 0.101 -2309 -717 -7568 421
S9 -1.026 -0.014 1.961 -0.077 0.017 -0.004 2942 2451 995 94
H10 3.372 -1.249 -0.864 0.081 0.118 -0.003 -1777 339 -619 51
H11 1.099 -1.857 -0.442 0.109 0.057 -0.041 -1155 -1259 353 106
H12 1.489 -0.442 -2.236 -0.043 0.065 0.052 -1211 1251 -4029 38
H13 1.961 0.523 1.203 -0.027 0.061 0.006 203 -555 1501 15
H14 0.558 2.306 0.652 0.082 -0.020 -0.013 -344 -426 -998 3
H15 0.376 1.843 -1.084 0.045 0.056 -0.084 -119 -506 550 40
H16 -1.578 0.237 -1.557 0.076 -0.026 -0.013 217 331 -80 -4
H17 -3.375 -1.293 -0.331 -0.014 0.060 0.017 -283 -269 -785 13
H18 -2.904 -1.587 2.068 -0.073 -0.025 -0.148 -552 -720 1606 90

Sum of the work: 2019 meV. Energy above the relaxed shape: 2132 meV

## NC/C=C/CCl

atom x y z dx dy dz Fx Fy Fz work
N1 1.088 2.221 -0.440 -0.009 0.064 -0.027 671 -1364 500 53
C2 1.287 0.727 -0.428 -0.007 0.016 0.099 935 1043 -6012 293
C3 -0.024 0.063 -0.520 0.009 0.037 -0.045 848 -3345 4862 167
C4 -0.324 -0.938 0.423 0.016 0.003 0.034 -3040 2463 -4514 97
C5 -1.706 -1.628 0.429 -0.043 -0.013 0.017 2006 2609 547 55
Cl6 -2.428 -1.340 2.041 0.049 0.021 0.046 -253 -112 -228 13
H7 0.737 2.380 0.489 0.005 -0.003 -0.014 -237 680 347 4
H8 2.000 2.684 -0.486 0.022 0.040 0.024 -377 -239 26 9
H9 1.803 0.500 -1.587 0.044 -0.022 -0.090 -1071 570 3047 167
H10 1.989 0.305 0.245 0.039 0.020 0.006 323 -247 1017 -7
H11 -0.733 0.362 -1.211 0.044 -0.013 -0.026 -1194 715 -1254 15
H12 0.333 -1.321 1.093 -0.057 -0.047 -0.025 2086 -661 1938 68
H13 -2.305 -1.238 -0.364 0.022 -0.018 -0.014 -664 282 -186 9
H14 -1.557 -2.638 0.311 0.021 0.054 0.011 -31 -2393 -89 65

Sum of the work: 1008 meV. Energy above the relaxed shape: 1098 meV